# Torsional energies (computed, gas phase, the rest relaxed at each angle, atoms numbered as in the SMILES, hydrogens last, from a machine-learned potential, ±0.4 kJ/mol)

## C1=CCN(c2ccncc2)C=C1

| C3-N4-C5-C6 angle (degrees) | torsional energy (kJ/mol) |
| --- | --- |
| 0 | 1 |
| 15 | 0 |
| 30 | 3 |
| 45 | 9 |
| 60 | 15 |
| 75 | 18 |
| 90 | 22 |
| 105 | 18 |
| 120 | 15 |
| 135 | 9 |
| 150 | 3 |
| 165 | 0 |
| 180 | 2 |
| 195 | 0 |
| 210 | 3 |
| 225 | 9 |
| 240 | 15 |
| 255 | 18 |
| 270 | 22 |
| 285 | 18 |
| 300 | 15 |
| 315 | 9 |
| 330 | 3 |
| 345 | 0 |

## C[C@@H]1C[N@@]1[Si](C)(C)C

| C3-N4-Si5-C6 angle (degrees) | torsional energy (kJ/mol) |
| --- | --- |
| 0 | 4 |
| 15 | 1 |
| 30 | 0 |
| 45 | 0 |
| 60 | 2 |
| 75 | 5 |
| 90 | 7 |
| 105 | 8 |
| 120 | 5 |
| 135 | 1 |
| 150 | 0 |
| 165 | 0 |
| 180 | 2 |
| 195 | 5 |
| 210 | 8 |
| 225 | 8 |
| 240 | 4 |
| 255 | 1 |
| 270 | 0 |
| 285 | 0 |
| 300 | 2 |
| 315 | 5 |
| 330 | 8 |
| 345 | 7 |